## Computed reaction energies (isolated molecules, 298.15 K, ±1.3 to 3 kJ/mol)

| reaction | type | heat of reaction (kJ/mol) | ΔG (kJ/mol) | log10 K |
| --- | --- | --- | --- | --- |
| O=CCCC(=O)CO + OO = O=C(O)CCC(=O)CO + O | oxidation of the C(=O)-H group with hydrogen peroxide | -370.2 | -364.7 | 63.9 |
| O=CCCC(=O)CO + CN = CN=CCCC(=O)CO + O | imine formation with methylamine | -21.5 | -13.0 | 2.3 |
| C=CCC(C)CCO + C = C=CCC + CCCCO | exchange of groups with methane | 17.8 | 8.1 | -1.4 |
| C=CCC(C)CCO + BrBr = CC(CCO)CC(Br)CBr | addition of bromine to the C=C bond | -120.8 | -69.1 | 12.1 |
| OCN1CCC(Br)C1 = O=CN1CCC(Br)C1 + [H][H] | loss of hydrogen from the alcohol | 3.4 | -32.0 | 5.6 |
| OCN1CCC(Br)C1 = OCN1CC=CC1 + Br | loss of hydrogen bromide | 69.3 | 24.0 | -4.2 |
| NC(O)CC1CO1 + C = CC(N)O + CC1CO1 | exchange of groups with methane | 16.1 | 6.2 | -1.1 |
| NC(O)CC1CO1 + O = NC(O)CC(O)CO | opening of the epoxide with water | -88.1 | -43.6 | 7.6 |
| c1csc(C2CCO2)c1 + ClCl = ClC1(c2cccs2)CCO1 + Cl | chlorination of a saturated carbon | -140.4 | -136.2 | 23.9 |
| c1csc(C2CCO2)c1 + O[N+](=O)[O-] = O=[N+]([O-])c1ccc(C2CCO2)s1 + O | nitration of the aromatic ring with nitric acid | -112.5 | -107.0 | 18.8 |
| C#Cc1ccc(N)nn1 + C = C#C + Cc1ccc(N)nn1 | exchange of groups with methane | 19.8 | 17.6 | -3.1 |
| C#Cc1ccc(N)nn1 + O[N+](=O)[O-] = C#Cc1cc([N+](=O)[O-])c(N)nn1 + O | nitration of the aromatic ring with nitric acid | -116.9 | -111.9 | 19.6 |
| CSCSCCCO + C = CCO + CCSCSC | exchange of groups with methane | 19.2 | 5.2 | -0.9 |
| CSCSCCCO + C = CCCSCSC + CO | exchange of groups with methane | 31.2 | 17.5 | -3.1 |
| CCCC[N+](C)(C)[O-] + C = CCCC + C[N+](C)(C)[O-] | exchange of groups with methane | 17.0 | 13.5 | -2.4 |
| CCCC[N+](C)(C)[O-] + ClCl = CCCC(Cl)[N+](C)(C)[O-] + Cl | chlorination of a saturated carbon | -130.2 | -126.0 | 22.1 |
| CC(=O)COC(C)=S + CO = COC(C)(O)COC(C)=S | addition of methanol to the carbonyl group | -42.2 | 13.2 | -2.3 |
| CC(=O)COC(C)=S + NO = CC(=S)OCC(C)=NO + O | oxime formation | -44.6 | -36.6 | 6.4 |
| CCC(C)(N)O + C = CC(N)O + CCC | exchange of groups with methane | 28.3 | 20.0 | -3.5 |
| CC(C)(F)CN + ClCl = CC(F)(CN)CCl + Cl | chlorination of a saturated carbon | -114.0 | -111.7 | 19.6 |
| CC(C)(F)CN + C = CC(C)F + CCN | exchange of groups with methane | 32.0 | 22.1 | -3.9 |
| C#CS + [H][H] = C=CS | hydrogenation of the C#C bond to C=C | -181.5 | -144.9 | 25.4 |